## Enthalpies of isomers of C14H25N3O (calculated, gas phase, 298.15 K, ±1.2 kJ/mol)

| isomer | enthalpy above the lowest of these (kJ/mol) |
| --- | --- |
| CN[C@@H]1CCC[C@@H]([C@H](C)c2cnoc2)CC[C@@H]1N | 3.7 |
| CN[C@@H]1CCC[C@H]([C@@H](C)c2cnoc2)CC[C@@H]1N | 9.6 |
| CN[C@@H]1CCC[C@@H]([C@@H](C)c2cnoc2)CC[C@@H]1N | 0.0 |
| CN[C@@H]1CCC[C@@H]([C@H](C)c2cnoc2)CC[C@H]1N | 2.9 |